## Calculated vibrations (gas phase, harmonic)

### CCO[C@@H](Oc1n[nH]c(COC#N)n1)[C@H]1CCNC1, C11H17N5O3

Harmonic vibrations (cm^-1): 10, 17, 37, 38, 53, 67, 79, 92, 101, 129, 156, 191, 227, 251, 269, 285, 308, 331, 358, 378, 408, 440, 514, 556, 582, 599, 619, 634, 677, 688, 754, 782, 820, 827, 854, 862, 886, 890, 912, 938, 956, 973, 1000, 1007, 1036, 1054, 1072, 1074, 1087, 1113, 1126, 1142, 1152, 1173, 1191, 1202, 1229, 1248, 1272, 1282, 1303, 1311, 1319, 1328, 1343, 1349, 1374, 1378, 1389, 1408, 1409, 1423, 1460, 1467, 1490, 1493, 1499, 1500, 1502, 1509, 1514, 1530, 1575, 1595, 2296, 3013, 3030, 3036, 3050, 3050, 3057, 3061, 3085, 3088, 3107, 3119, 3129, 3130, 3137, 3193, 3502, 3625
Zero-point energy: 186.1 kcal/mol
Entropy at 298.15 K (vibrations below 60 cm^-1 counted as 60): 595.4 J/(mol K)
Rotational constants (GHz): 0.534, 0.203, 0.168

### CCO[C@@H](Oc1nnc[nH]1)c1cccc(/C=N/O)c1, C12H14N4O3

Harmonic vibrations (cm^-1): 15, 27, 50, 54, 67, 73, 88, 135, 148, 161, 186, 236, 260, 272, 295, 313, 333, 354, 389, 409, 448, 456, 486, 511, 559, 621, 652, 667, 682, 713, 725, 798, 818, 824, 825, 850, 909, 928, 933, 951, 955, 969, 973, 996, 1007, 1016, 1026, 1068, 1084, 1097, 1111, 1152, 1183, 1188, 1195, 1216, 1252, 1275, 1292, 1310, 1326, 1351, 1373, 1387, 1394, 1412, 1436, 1452, 1470, 1492, 1494, 1511, 1531, 1534, 1556, 1615, 1636, 1658, 1681, 3020, 3053, 3063, 3071, 3125, 3134, 3140, 3178, 3189, 3209, 3216, 3280, 3679, 3842
Zero-point energy: 163.1 kcal/mol
Entropy at 298.15 K (vibrations below 60 cm^-1 counted as 60): 575.7 J/(mol K)
Rotational constants (GHz): 0.454, 0.236, 0.169

### CCO[C@@H](Oc1nnn[nH]1)[C@]1(CNO)C[C@@H]2CCN[C@H](C)[C@@H]2N1, C13H25N7O3

Harmonic vibrations (cm^-1): 27, 33, 47, 53, 67, 74, 92, 109, 123, 152, 160, 190, 196, 224, 228, 235, 253, 272, 296, 309, 314, 329, 333, 358, 372, 389, 396, 436, 446, 478, 535, 562, 577, 616, 654, 686, 691, 706, 732, 765, 784, 808, 811, 819, 830, 855, 875, 888, 894, 916, 927, 937, 986, 994, 1002, 1008, 1014, 1031, 1042, 1044, 1060, 1076, 1080, 1085, 1102, 1122, 1139, 1141, 1145, 1153, 1169, 1178, 1189, 1196, 1214, 1222, 1243, 1251, 1264, 1281, 1293, 1306, 1311, 1312, 1332, 1340, 1354, 1357, 1370, 1379, 1387, 1394, 1403, 1409, 1412, 1417, 1423, 1437, 1465, 1469, 1473, 1480, 1486, 1494, 1494, 1503, 1508, 1509, 1511, 1512, 1534, 1550, 1627, 2920, 2938, 3009, 3013, 3038, 3040, 3048, 3052, 3054, 3063, 3076, 3088, 3094, 3094, 3110, 3110, 3124, 3133, 3134, 3138, 3442, 3485, 3500, 3537, 3841
Zero-point energy: 259.6 kcal/mol
Entropy at 298.15 K (vibrations below 60 cm^-1 counted as 60): 642.6 J/(mol K)
Rotational constants (GHz): 0.305, 0.226, 0.196

### CCO[C@@H](c1cnncn1)[C@H](Cc1ccsn1)OC(F)(F)F, C12H13F3N4O2S

Harmonic vibrations (cm^-1): 21, 33, 36, 43, 50, 53, 74, 78, 88, 102, 118, 172, 199, 224, 232, 249, 254, 268, 347, 355, 363, 424, 443, 482, 485, 515, 553, 575, 596, 631, 642, 653, 675, 696, 728, 751, 796, 810, 826, 827, 847, 874, 884, 904, 923, 929, 943, 963, 990, 994, 1010, 1037, 1067, 1083, 1094, 1100, 1133, 1157, 1164, 1184, 1192, 1230, 1242, 1258, 1261, 1299, 1310, 1315, 1322, 1326, 1351, 1364, 1382, 1404, 1410, 1428, 1445, 1447, 1473, 1476, 1492, 1506, 1527, 1553, 1569, 1602, 2995, 3013, 3041, 3050, 3060, 3085, 3115, 3132, 3138, 3208, 3220, 3233, 3252
Zero-point energy: 160.8 kcal/mol
Entropy at 298.15 K (vibrations below 60 cm^-1 counted as 60): 629.5 J/(mol K)
Rotational constants (GHz): 0.389, 0.201, 0.155

### CCO[C@@H](c1cnnnc1/C=N/O)n1nnc(C)n1, C9H12N8O2

Harmonic vibrations (cm^-1): 19, 37, 45, 48, 56, 76, 78, 99, 136, 143, 164, 194, 232, 254, 278, 284, 303, 322, 373, 382, 409, 452, 469, 488, 571, 586, 672, 694, 705, 723, 728, 802, 823, 851, 865, 922, 938, 966, 982, 1002, 1007, 1026, 1043, 1067, 1076, 1098, 1106, 1150, 1159, 1188, 1205, 1214, 1242, 1248, 1292, 1316, 1326, 1357, 1371, 1377, 1395, 1411, 1414, 1437, 1449, 1462, 1491, 1495, 1500, 1509, 1532, 1558, 1586, 1597, 1679, 3021, 3054, 3064, 3074, 3080, 3136, 3137, 3141, 3159, 3163, 3234, 3818
Zero-point energy: 146.7 kcal/mol
Entropy at 298.15 K (vibrations below 60 cm^-1 counted as 60): 584.0 J/(mol K)
Rotational constants (GHz): 0.405, 0.337, 0.264